Distorted molecules: computed positions (Å) and forces (eV/Å, ±0.009); atoms in the order of the SMILES, hydrogens last

CS[C@H]1NC(=O)[C@@H]1OC(F)(F)F

Energy above the relaxed shape: 8.49 eV

18
positions, forces
C 0.23 2.35 0.63 10.22 -0.86 16.31
S -0.11 1.17 1.94 -0.80 -1.35 -2.01
C -0.64 -0.11 0.72 -7.29 3.13 6.10
N -1.98 0.34 -0.20 6.31 -1.41 -2.18
C -1.28 -0.06 -1.40 -1.36 0.59 2.17
O -1.51 -0.03 -2.59 0.34 -0.23 1.68
C -0.13 -0.52 -0.43 6.61 3.65 -8.31
O 0.26 -1.71 -0.71 0.45 -10.53 -1.26
C 1.38 -2.42 -0.15 -0.98 16.96 -5.36
F 1.53 -3.50 -0.41 0.71 -13.36 -3.90
F 2.51 -1.60 -0.61 0.03 -1.10 -1.76
F 1.48 -2.09 0.98 -0.55 0.82 11.48
H 1.06 2.04 0.25 5.02 -1.36 -2.97
H -0.39 2.65 0.16 -13.71 5.76 -10.11
H 0.53 3.34 1.47 -0.54 -2.55 -2.81
H -1.15 -0.89 1.21 0.13 -1.32 1.44
H -2.87 0.57 -0.04 -4.02 1.35 0.92
H 0.82 -0.04 -0.77 -0.58 1.81 0.57

N#CC/C=C/C[SiH3]

Energy above the relaxed shape: 5.29 eV

16
positions, forces
N 0.29 -3.33 -1.26 9.56 -6.11 -10.81
C -0.38 -2.92 -0.55 -10.01 7.67 13.73
C -1.02 -2.20 0.75 -2.27 3.21 -7.96
C -0.58 -0.70 0.90 -0.37 -0.41 0.95
C 0.42 -0.04 0.28 -0.51 -7.92 -3.47
C 0.87 1.20 0.40 2.09 9.49 3.95
Si 0.14 2.46 -0.86 14.76 -0.51 -1.27
H -0.83 -2.73 1.55 1.01 -2.83 4.00
H -2.18 -2.23 0.48 2.18 0.09 1.01
H -1.12 -0.16 1.73 0.62 -0.71 -0.92
H 0.97 -0.54 -0.60 -1.03 -0.27 1.27
H 0.31 1.57 1.39 1.63 0.04 -1.32
H 2.13 1.50 0.50 -3.75 -1.33 -0.29
H -1.01 2.51 -1.06 -11.61 0.42 -1.39
H 0.88 3.87 -0.96 -1.01 -1.29 0.80
H 0.87 1.94 -2.29 -1.27 0.46 1.72

CP(C)C[C@H](CN)c1ccc(F)cc1

Energy above the relaxed shape: 5.33 eV

31
positions, forces
C 2.73 -2.03 -0.21 -1.81 -2.41 -0.03
P 2.64 -0.41 -0.89 -0.29 2.26 -0.62
C 3.98 0.47 0.15 -0.75 -1.53 -3.20
C 1.09 0.23 0.05 1.27 3.42 -3.89
C -0.24 -0.18 -0.61 5.33 -2.97 -4.37
C -0.51 0.55 -1.98 4.76 0.19 -0.07
N -0.65 2.03 -1.74 -1.86 -2.16 0.78
C -1.29 -0.11 0.23 -9.03 -3.43 2.43
C -1.60 0.88 1.16 13.32 -0.73 -9.18
C -2.53 0.98 1.88 -14.17 4.91 12.01
C -3.59 0.06 1.83 -0.63 3.48 3.91
F -4.66 0.06 2.66 0.42 0.79 0.09
C -3.46 -0.92 1.06 -2.27 -8.69 -5.80
C -2.42 -1.07 0.11 3.28 1.08 0.76
H 3.59 -2.62 -0.50 0.57 0.07 -0.25
H 1.84 -2.66 -0.61 1.29 1.10 0.71
H 2.68 -2.04 0.87 -0.06 -0.07 0.45
H 4.89 -0.07 -0.10 0.49 0.49 -0.41
H 3.96 1.51 -0.02 0.29 0.68 0.04
H 3.76 0.14 1.08 -0.71 -0.28 3.50
H 1.24 -0.13 1.00 -0.18 -0.37 2.45
H 1.18 1.44 -0.08 -0.16 -2.91 0.83
H -0.09 -1.37 -0.93 -0.42 2.76 0.58
H -1.25 -0.06 -2.47 -0.84 0.49 -0.45
H 0.54 0.42 -2.60 -2.64 0.29 1.35
H -1.63 2.10 -1.37 1.02 0.56 -0.37
H -0.62 2.52 -2.60 -0.08 0.31 -0.63
H -0.79 1.53 1.16 1.04 1.77 0.61
H -2.78 1.96 2.67 1.13 -2.85 -2.26
H -4.30 -1.82 0.99 2.13 2.64 0.50
H -2.28 -2.01 -0.49 -0.44 1.11 0.52